Conformers, calculated (isolated molecules, atoms numbered as in the SMILES, hydrogens last, ±0.4 kJ/mol)

CSCCCS:

conformer: shape | ΔE (kJ/mol)
1: C1-S2-C3-C4 62°; S2-C3-C4-C5 52°; C3-C4-C5-S6 58°; C4-C5-S6-H16 -79° | 0.0
2: C1-S2-C3-C4 -178°; S2-C3-C4-C5 -56°; C3-C4-C5-S6 -58°; C4-C5-S6-H16 78° | 1.0
3: C1-S2-C3-C4 -70°; S2-C3-C4-C5 -64°; C3-C4-C5-S6 -65°; C4-C5-S6-H16 -65° | 1.4
4: C1-S2-C3-C4 66°; S2-C3-C4-C5 62°; C3-C4-C5-S6 -178°; C4-C5-S6-H16 -62° | 2.6
5: C1-S2-C3-C4 175°; S2-C3-C4-C5 -64°; C3-C4-C5-S6 -61°; C4-C5-S6-H16 -67° | 3.1

C#CC/C=C/C(=O)CC(=O)O:

1: C2-C3-C4-C5 0°; C4-C5-C6-O7 0°; C5-C6-C8-C9 176°; C6-C8-C9-O10 -176°; C8-C9-O11-H19 -2°; hydrogen bond O11-H···O7 1.72 Å | 0.0
2: C2-C3-C4-C5 -1°; C4-C5-C6-O7 175°; C5-C6-C8-C9 -65°; C6-C8-C9-O10 114°; C8-C9-O11-H19 179° | 3.1
3: C2-C3-C4-C5 0°; C4-C5-C6-O7 2°; C5-C6-C8-C9 178°; C6-C8-C9-O10 -96°; C8-C9-O11-H19 -176° | 4.7
4: C2-C3-C4-C5 -125°; C4-C5-C6-O7 -179°; C5-C6-C8-C9 179°; C6-C8-C9-O10 -178°; C8-C9-O11-H19 -1°; hydrogen bond O11-H···O7 1.71 Å | 4.9

C#CC/C=C\C(=O)CC(=O)O:

1: C2-C3-C4-C5 -172°; C4-C5-C6-O7 -5°; C5-C6-C8-C9 -163°; C6-C8-C9-O10 163°; C8-C9-O11-H19 7°; hydrogen bond O11-H···O7 1.73 Å | 0.0
2: C2-C3-C4-C5 -155°; C4-C5-C6-O7 -13°; C5-C6-C8-C9 171°; C6-C8-C9-O10 -170°; C8-C9-O11-H19 -4°; hydrogen bond O11-H···O7 1.73 Å | 0.5
3: C2-C3-C4-C5 176°; C4-C5-C6-O7 4°; C5-C6-C8-C9 -65°; C6-C8-C9-O10 2°; C8-C9-O11-H19 179° | 2.8
4: C2-C3-C4-C5 163°; C4-C5-C6-O7 12°; C5-C6-C8-C9 -66°; C6-C8-C9-O10 5°; C8-C9-O11-H19 180° | 2.8
5: C2-C3-C4-C5 149°; C4-C5-C6-O7 18°; C5-C6-C8-C9 -69°; C6-C8-C9-O10 13°; C8-C9-O11-H19 -179° | 3.1

CCO[C@]1(N)CC[C@H]2COCC[C@H]2C1:

1: C1-C2-O3-C4 170°; C2-O3-C4-N5 -66°; O3-C4-N5-H20 -49°; O3 on C4 equatorial; N5 on C4 axial; C9 on C8 equatorial; C12 on C13 axial; C7 on C8 axial; C14 on C13 equatorial | 0.0
2: C1-C2-O3-C4 -168°; C2-O3-C4-N5 67°; O3-C4-N5-H20 -68°; O3 on C4 equatorial; N5 on C4 axial; C9 on C8 equatorial; C12 on C13 axial; C7 on C8 axial; C14 on C13 equatorial | 0.6
3: C1-C2-O3-C4 107°; C2-O3-C4-N5 63°; O3-C4-N5-H20 -68°; O3 on C4 equatorial; N5 on C4 axial; C9 on C8 equatorial; C12 on C13 axial; C7 on C8 axial; C14 on C13 equatorial | 7.2
4: C1-C2-O3-C4 -164°; C2-O3-C4-N5 62°; O3-C4-N5-H20 82°; O3 on C4 equatorial; N5 on C4 axial; C9 on C8 equatorial; C12 on C13 axial; C7 on C8 axial; C14 on C13 equatorial | 8.8
5: C1-C2-O3-C4 166°; C2-O3-C4-N5 -64°; O3-C4-N5-H20 169°; O3 on C4 equatorial; N5 on C4 axial; C9 on C8 equatorial; C12 on C13 axial; C7 on C8 axial; C14 on C13 equatorial | 10.1